# Geometry and vibrations of C[S@@](=O)[C@H]1CC[C@H]1[Si](C)(C)C, C8H18OSSi (computed, isolated molecules, Å, at the energy minimum)

Harmonic vibrations (cm^-1): 80, 100, 106, 135, 140, 154, 169, 177, 194, 202, 212, 215, 223, 230, 285, 314, 336, 388, 495, 548, 621, 657, 687, 695, 699, 703, 738, 766, 775, 863, 865, 870, 879, 913, 938, 947, 955, 992, 1014, 1046, 1082, 1108, 1179, 1209, 1242, 1255, 1268, 1279, 1283, 1287, 1292, 1302, 1331, 1454, 1456, 1463, 1467, 1468, 1472, 1478, 1488, 1494, 1510, 3022, 3022, 3027, 3033, 3044, 3049, 3059, 3071, 3094, 3099, 3103, 3105, 3111, 3136, 3137, 3141, 3151, 3162
Zero-point energy: 645 kJ/mol
Entropy at 298.15 K (vibrations below 60 cm^-1 counted as 60): 500.3 J/(mol K)
Rotational constants (GHz): 1.130, 0.696, 0.576

29
C[S@@](=O)[C@H]1CC[C@H]1[Si](C)(C)C
H 2.3425 -2.8845 0.7052
C -2.4504 0.9047 1.0606
C 1.8337 -0.0661 0.4120
H 0.6290 -2.5576 0.2804
H -2.0776 1.4014 -2.0717
C -1.7460 -1.5061 -0.6091
H 1.7014 1.6634 -0.8916
H -3.4286 0.9610 0.5795
C 1.6393 -2.6836 -0.1016
H 2.4903 -0.3978 1.2210
H 1.6683 -3.4898 -0.8301
C 2.0229 1.4310 0.1233
H -0.3874 0.9525 -2.3483
H 3.0041 1.8596 0.3100
O 1.1195 -0.9076 -1.9945
C 0.8942 1.7005 1.1381
H 0.1555 -0.3000 1.8539
H -0.7941 2.3468 -1.3303
H -2.1899 1.9110 1.3927
Si -1.1756 0.2059 -0.1277
H 1.2877 1.8538 2.1422
H -1.7755 -2.1785 0.2513
S 2.1470 -1.1856 -0.9557
H -2.5556 0.2781 1.9482
H -1.1023 -1.9349 -1.3746
H 0.1986 2.5049 0.9042
C 0.4001 0.2308 0.9301
H -2.7614 -1.4477 -1.0070
C -1.0899 1.3343 -1.6106